Vibrations (calculated, isolated molecules, harmonic)

**Fc1ccnc(/C=C\c2cscn2)n1, C9H6FN3S**

Frequencies (harmonic, cm-1): 24, 38, 90, 141, 169, 213, 224, 301, 401, 448, 474, 521, 543, 558, 568, 639, 674, 711, 747, 783, 786, 792, 834, 846, 866, 867, 909, 950, 1003, 1005, 1023, 1025, 1095, 1142, 1218, 1235, 1263, 1284, 1320, 1328, 1418, 1457, 1478, 1490, 1534, 1601, 1638, 1676, 3168, 3186, 3197, 3232, 3242, 3295
Zero-point energy: 86.7 kcal/mol
Entropy at 298.15 K (vibrations below 60 cm^-1 counted as 60): 441.7 J/(mol K)
Rotational constants (GHz): 1.307, 0.351, 0.277

**CS/C=C/c1cccc(C2CC2)c1, C12H14S**

Frequencies (harmonic, cm-1): 20, 55, 67, 84, 111, 148, 157, 179, 230, 272, 303, 350, 375, 436, 463, 540, 598, 616, 704, 725, 744, 788, 794, 821, 833, 866, 890, 894, 910, 937, 956, 963, 978, 990, 1001, 1014, 1052, 1075, 1084, 1110, 1133, 1188, 1191, 1207, 1222, 1242, 1275, 1316, 1333, 1352, 1359, 1417, 1461, 1476, 1477, 1492, 1511, 1536, 1630, 1645, 1658, 3048, 3138, 3145, 3148, 3149, 3151, 3155, 3161, 3171, 3176, 3187, 3202, 3231, 3245
Zero-point energy: 140.9 kcal/mol
Entropy at 298.15 K (vibrations below 60 cm^-1 counted as 60): 484.1 J/(mol K)
Rotational constants (GHz): 1.531, 0.278, 0.244